Calculated enthalpies of isomers (gas phase, 298.15 K, from a machine-learned potential, ±1.1 kJ/mol):

C14H21BN4O5

| isomer | enthalpy above the lowest of these (kJ/mol) |
| --- | --- |
| C[C@]1(C(=O)N[C@@H]2Cc3c[nH]nc3CN2B(O)O)CC[C@H](C(=O)O)C1 | 15.7 |
| C[C@]1(C(=O)N[C@H]2Cc3c[nH]nc3CN2B(O)O)CC[C@@H](C(=O)O)C1 | 10.8 |
| C[C@]1(C(=O)N[C@@H]2Cc3c[nH]nc3CN2B(O)O)CC[C@@H](C(=O)O)C1 | 1.7 |
| C[C@]1(C(=O)N[C@H]2Cc3c[nH]nc3CN2B(O)O)CC[C@H](C(=O)O)C1 | 0.0 |

C4H7NO2S

| isomer | enthalpy above the lowest of these (kJ/mol) |
| --- | --- |
| O/N=C\[C@H]1COCS1 | 4.3 |
| O/N=C/[C@H]1COCS1 | 0.0 |